Enthalpies of isomers, computed (isolated molecules, 298.15 K)

**C9H14N4O3 (±3 kJ/mol)**

isomer: ΔH relative to the lowest isomer listed (kJ/mol)
ON[C@@H](O)[C@H]1CN(/C=C/c2cc[nH]n2)CO1: 185.4
CC(=O)N[C@@]1(C#N)CCCC[C@@]1(N)[N+](=O)[O-]: 78.0
COC(=O)[C@@](N)(OC)c1nc(C)nnc1C: 0.0

**C20H26N2O (±1.4 kJ/mol)**

O[C@@H](c1cncc2ccccc12)[C@@H]1NC[C@H]2CCCCCC[C@@H]21: 29.5
O[C@@H](c1cncc2ccccc12)[C@@H]1NC[C@@H]2CCCCCC[C@@H]21: 29.3
O[C@@H](c1cncc2ccccc12)[C@H]1NC[C@@H]2CCCCCC[C@@H]21: 13.6
O[C@@H](c1cncc2ccccc12)[C@@H]1NC[C@@H]2CCCCCC[C@H]21: 0.0